# Vibrations (calculated, isolated molecules, harmonic)

## CC(=O)NC[P@@](C)[C@@H]1C[C@H]2CC[C@H](Nc3ccccc3)CN[C@H]2O1, C18H28N3O2P

Vibrational wavenumbers, cm⁻¹: 12, 18, 25, 40, 40, 52, 58, 61, 85, 89, 107, 142, 166, 184, 190, 200, 217, 229, 260, 273, 290, 308, 330, 340, 367, 394, 403, 414, 449, 466, 501, 533, 547, 559, 613, 620, 626, 632, 646, 662, 674, 702, 706, 714, 739, 743, 766, 781, 806, 832, 837, 845, 879, 884, 890, 893, 912, 927, 943, 959, 972, 974, 975, 991, 1006, 1010, 1014, 1036, 1050, 1059, 1060, 1065, 1083, 1097, 1104, 1136, 1149, 1166, 1171, 1199, 1207, 1221, 1230, 1232, 1248, 1262, 1268, 1276, 1291, 1304, 1316, 1319, 1324, 1328, 1340, 1344, 1351, 1360, 1363, 1369, 1390, 1397, 1405, 1409, 1444, 1470, 1473, 1474, 1480, 1481, 1488, 1494, 1496, 1497, 1510, 1522, 1530, 1541, 1565, 1637, 1655, 1744, 2993, 3000, 3025, 3026, 3028, 3034, 3038, 3041, 3054, 3055, 3060, 3076, 3091, 3104, 3106, 3108, 3112, 3129, 3138, 3148, 3165, 3180, 3190, 3198, 3210, 3543, 3569, 3605
Zero-point energy: 12.211 eV
Entropy at 298.15 K (vibrations below 60 cm^-1 counted as 60): 697.3 J/(mol K)
Rotational constants (GHz): 0.495, 0.083, 0.074

## CC(=O)NC[P@@](C)c1cc(CCl)c2c(P(C)C)ccc(Cl)c2c1C, C18H23Cl2NOP2

Vibrational wavenumbers, cm⁻¹: 19, 26, 34, 52, 60, 68, 72, 84, 91, 101, 111, 128, 149, 161, 181, 192, 204, 212, 224, 226, 230, 246, 258, 280, 288, 291, 314, 327, 343, 346, 353, 378, 389, 398, 464, 468, 474, 486, 510, 561, 572, 601, 611, 624, 637, 654, 661, 686, 691, 722, 724, 738, 782, 795, 810, 827, 832, 841, 881, 890, 898, 905, 915, 919, 944, 956, 968, 973, 1014, 1034, 1050, 1058, 1086, 1101, 1119, 1147, 1193, 1214, 1227, 1255, 1270, 1292, 1298, 1308, 1312, 1317, 1321, 1330, 1336, 1370, 1398, 1406, 1424, 1453, 1454, 1464, 1467, 1469, 1475, 1476, 1479, 1484, 1490, 1492, 1494, 1504, 1526, 1550, 1582, 1611, 1623, 1740, 3028, 3033, 3034, 3037, 3046, 3064, 3093, 3106, 3114, 3115, 3117, 3124, 3124, 3127, 3140, 3141, 3151, 3152, 3174, 3188, 3200, 3210, 3639
Zero-point energy: 10.150 eV
Entropy at 298.15 K (vibrations below 60 cm^-1 counted as 60): 736.3 J/(mol K)
Rotational constants (GHz): 0.260, 0.141, 0.115

## CC(=O)NC[P@@](C)c1ccccc1, C10H14NOP

Vibrational wavenumbers, cm⁻¹: 27, 36, 54, 57, 78, 109, 190, 194, 229, 257, 302, 321, 354, 397, 406, 462, 485, 515, 610, 625, 638, 681, 707, 711, 733, 755, 792, 866, 897, 907, 932, 976, 992, 1009, 1011, 1015, 1047, 1058, 1100, 1120, 1124, 1174, 1206, 1250, 1281, 1303, 1314, 1328, 1355, 1406, 1450, 1466, 1467, 1478, 1480, 1496, 1519, 1551, 1617, 1636, 1743, 3037, 3055, 3056, 3124, 3124, 3134, 3139, 3146, 3162, 3180, 3190, 3199, 3207, 3635
Zero-point energy: 6.056 eV
Entropy at 298.15 K (vibrations below 60 cm^-1 counted as 60): 497.8 J/(mol K)
Rotational constants (GHz): 1.112, 0.464, 0.401

## CC(=O)NC[P@@](C)c1ccncn1, C8H12N3OP

Vibrational wavenumbers, cm⁻¹: 25, 50, 56, 72, 87, 120, 146, 183, 216, 237, 268, 308, 361, 375, 395, 479, 521, 541, 611, 659, 676, 686, 736, 737, 781, 782, 846, 910, 912, 976, 983, 1004, 1014, 1020, 1060, 1099, 1126, 1165, 1186, 1205, 1246, 1293, 1308, 1324, 1334, 1405, 1415, 1438, 1462, 1472, 1480, 1489, 1493, 1544, 1573, 1615, 1736, 3041, 3056, 3070, 3129, 3133, 3139, 3139, 3149, 3177, 3185, 3200, 3642
Zero-point energy: 5.412 eV
Entropy at 298.15 K (vibrations below 60 cm^-1 counted as 60): 496.0 J/(mol K)
Rotational constants (GHz): 1.222, 0.452, 0.387

## CC(=O)NC[P@@](C)c1cnc([N+](=O)[O-])nn1, C7H10N5O3P

Vibrational wavenumbers, cm⁻¹: 22, 33, 47, 56, 70, 78, 87, 116, 158, 182, 200, 223, 257, 297, 314, 317, 375, 382, 448, 479, 502, 521, 590, 617, 640, 654, 683, 736, 743, 778, 788, 827, 876, 909, 911, 973, 976, 1016, 1052, 1060, 1072, 1128, 1172, 1250, 1253, 1293, 1309, 1326, 1338, 1394, 1407, 1418, 1435, 1460, 1471, 1480, 1494, 1536, 1544, 1588, 1622, 1738, 3040, 3057, 3068, 3128, 3132, 3140, 3141, 3150, 3179, 3648
Zero-point energy: 5.108 eV
Entropy at 298.15 K (vibrations below 60 cm^-1 counted as 60): 554.1 J/(mol K)
Rotational constants (GHz): 0.948, 0.245, 0.213

## CC(=O)NC[P@@](C)n1cncn1, C6H11N4OP

Vibrational wavenumbers, cm⁻¹: 44, 56, 59, 70, 87, 111, 170, 176, 235, 258, 302, 315, 394, 451, 497, 581, 610, 660, 667, 685, 695, 735, 797, 892, 900, 917, 918, 965, 979, 1009, 1016, 1060, 1132, 1134, 1182, 1228, 1260, 1287, 1304, 1322, 1333, 1361, 1407, 1413, 1442, 1457, 1475, 1480, 1496, 1546, 1556, 1741, 3042, 3054, 3057, 3116, 3136, 3140, 3145, 3151, 3263, 3267, 3592
Zero-point energy: 4.949 eV
Entropy at 298.15 K (vibrations below 60 cm^-1 counted as 60): 481.0 J/(mol K)
Rotational constants (GHz): 1.607, 0.514, 0.442